# Computed conformers (gas phase, atoms numbered as in the SMILES, hydrogens last, ±0.1 kcal/mol)

## NCc1nc(Cl)cs1

conformer: shape | relative energy (kcal/mol)
1: H9-N1-C2-C3 57°; N1-C2-C3-N4 1° | 0.00
2: H9-N1-C2-C3 -176°; N1-C2-C3-N4 73° | 0.76
3: H9-N1-C2-C3 -176°; N1-C2-C3-N4 110° | 2.37

## NCc1nc(N)cs1

1: H9-N1-C2-C3 58°; N1-C2-C3-N4 2°; N4-C5-N6-H13 153° | 0.00
2: H9-N1-C2-C3 -171°; N1-C2-C3-N4 55°; N4-C5-N6-H13 -153° | 0.61
3: H9-N1-C2-C3 180°; N1-C2-C3-N4 110°; N4-C5-N6-H13 -25° | 2.04

## NCc1nc(S)cs1

1: H9-N1-C2-C3 -58°; N1-C2-C3-N4 0°; N4-C5-S6-H13 1° | 0.00
2: H9-N1-C2-C3 -57°; N1-C2-C3-N4 1°; N4-C5-S6-H13 -179° | 0.37
3: H9-N1-C2-C3 -176°; N1-C2-C3-N4 72°; N4-C5-S6-H13 1° | 0.73
4: H9-N1-C2-C3 -176°; N1-C2-C3-N4 73°; N4-C5-S6-H13 -180° | 1.16
5: H9-N1-C2-C3 64°; N1-C2-C3-N4 107°; N4-C5-S6-H13 -3° | 2.14

## Nc1csc(O)n1

1: H8-N1-C2-C3 -28°; S4-C5-O6-H11 -180° | 0.00
2: H8-N1-C2-C3 -159°; S4-C5-O6-H11 0° | 3.44

## Nc1csc(S)n1

1: H8-N1-C2-C3 158°; S4-C5-S6-H11 179° | 0.00
2: H8-N1-C2-C3 -160°; S4-C5-S6-H11 -1° | 0.20

## Nc1nc(C=O)cs1

1: H9-N1-C2-N3 17°; N3-C4-C5-O6 -179° | 0.00
2: H9-N1-C2-N3 151°; N3-C4-C5-O6 0° | 1.86